Geometry, computed (isolated molecules, Å, at the energy minimum)

**C[C@@H]1CCC[C@H](C=O)SN1, C7H13NOS**

Rotational constants (GHz): 1.791, 0.823, 0.715

23
C[C@@H]1CCC[C@H](C=O)SN1
H 0.445 3.487 -0.773
H 1.155 -3.379 1.771
H 1.944 3.021 0.050
H 1.070 0.631 1.441
C 0.213 -2.080 0.247
O -0.386 -2.360 2.560
H 0.400 2.965 0.908
H 0.352 -2.879 -0.487
H -1.333 -0.805 0.960
C 0.323 -2.668 1.632
C 0.885 2.796 -0.056
N 1.332 0.486 0.477
C 0.682 1.357 -0.502
H -1.872 -2.095 -0.070
H 1.226 1.189 -1.435
H -1.369 1.347 0.134
C -1.095 -1.336 0.037
H -0.493 -0.706 -1.951
C -0.795 1.074 -0.757
S 1.739 -1.067 0.051
H -2.158 -0.362 -1.540
H -1.120 1.748 -1.554
C -1.143 -0.364 -1.142

**NC(=O)C(c1ccccc1)c1ccccc1, C14H13NO**

Rotational constants (GHz): 0.809, 0.410, 0.324

29
NC(=O)C(c1ccccc1)c1ccccc1
C 1.895 0.203 -1.315
C 0.591 -0.163 2.209
C 0.436 0.610 3.352
H 0.487 2.594 4.176
H -3.689 -2.151 -2.224
C 0.606 1.990 3.288
C 0.936 2.584 2.077
C -2.749 -1.813 -1.812
C 1.093 1.807 0.932
C -2.666 -0.578 -1.179
H -1.403 0.813 -0.139
H 1.770 1.182 -3.084
C 1.035 -0.463 -0.235
H 1.615 -1.342 0.053
H 0.475 -2.798 -1.457
H 1.078 3.654 2.019
C -1.457 -0.142 -0.645
H 0.246 0.626 -2.477
H -1.671 -3.578 -2.392
H -3.544 0.047 -1.095
C -0.407 -2.175 -1.379
H 1.360 2.283 -0.002
N 1.223 0.802 -2.333
C -0.313 -0.934 -0.745
C -1.615 -2.613 -1.908
H 0.454 -1.236 2.260
H 0.185 0.136 4.291
C 0.920 0.427 0.987
O 3.106 0.229 -1.224

**C(=N\[C@@H]1CCCc2scnc21)/c1cc[nH]c1, C12H13N3S**

Rotational constants (GHz): 0.955, 0.243, 0.217

29
C(=N\[C@@H]1CCCc2scnc21)/c1cc[nH]c1
C -0.642 -2.236 -3.893
H 0.102 -2.465 -1.846
H -1.064 0.977 -4.200
H 0.714 2.036 0.209
C -0.051 0.468 -1.495
N 0.397 0.034 -0.384
H 2.718 0.495 0.646
H -0.226 1.537 -1.660
H 0.504 -1.098 3.971
C -0.240 -1.836 -2.649
C 0.646 1.034 0.650
C -0.431 0.472 2.858
H 2.720 -0.808 2.731
N -1.712 1.589 1.270
C -0.501 1.031 1.617
H 2.256 1.565 1.969
H 1.251 0.478 4.165
N -1.002 -1.117 -4.605
C -0.835 -0.007 -3.831
S -1.947 0.656 3.647
C -2.555 1.461 2.249
C 0.781 -0.189 3.436
C 1.943 0.695 1.385
H -0.703 -3.215 -4.334
H -3.570 1.823 2.218
H -1.338 -1.117 -5.548
C -0.360 -0.415 -2.603
C 1.762 -0.506 2.308
H 1.381 -1.341 1.719

**OB(O)/N=C\C=C/c1ccc(C(F)(F)F)cc1, C10H9BF3NO2**

Rotational constants (GHz): 1.396, 0.147, 0.142

26
OB(O)/N=C\C=C/c1ccc(C(F)(F)F)cc1
H -2.688 3.510 3.283
H 1.511 -0.379 2.157
F 3.045 -1.574 -4.291
N -2.540 1.558 1.734
F 1.087 -2.462 -4.449
C 0.954 -0.423 0.061
C -0.051 -0.943 -0.760
O -2.946 2.763 3.824
C 0.210 -1.257 -2.086
H -0.570 -1.668 -2.710
C 1.747 -1.370 -4.048
H 3.028 0.122 0.160
H -1.033 -1.134 -0.349
C -0.361 0.516 1.996
O -3.343 0.445 3.736
H -1.351 1.121 0.147
B -2.922 1.587 3.124
C 2.502 -0.562 -1.798
C 2.236 -0.257 -0.471
H -3.680 0.622 4.615
C -1.475 1.082 1.229
C 1.485 -1.060 -2.604
F 1.353 -0.366 -4.847
C 0.717 -0.095 1.476
H 3.494 -0.425 -2.201
H -0.411 0.647 3.071